Enthalpies of isomers, calculated (gas phase, 298.15 K)

C9H12O2 (±0.009 eV)

isomer: enthalpy above the lowest of these (eV)
- C=C[C@H](C#CC)O/C=C\OC: 0.007
- C=C[C@H](C#CC)O/C=C/OC: 0.000

C11H11NO4 (±0.03 eV)

- C#CCOCOCc1ccc([N+](=O)[O-])cc1: 5.794
- O=C1[C@H](O)CC[C@H]1c1ccc([N+](=O)[O-])cc1: 3.168
- COc1ccc(COC(=O)OCC#N)cc1: 1.194
- CO[C@H]1C(=O)NC(=O)[C@@H]1Oc1ccccc1: 0.694
- COc1ccc([C@H]2C(=O)NC(=O)[C@@H]2O)cc1: 0.089
- CC(=O)C[C@H]1C(=O)NC(=O)[C@H]1c1ccco1: 0.000

C6H14N2O2 (±0.02 eV)

- CC(C)(C)CNC[N+](=O)[O-]: 2.729
- COCC(=N)OCN(C)C: 1.503
- COCCOC(=N)CCN: 1.177
- COC(=O)CNCN(C)C: 0.805
- CC(=O)OCNCN(C)C: 0.473
- CCNC(=O)OCN(C)C: 0.000

C10H16F3N3O (±0.012 eV)

- O/N=C/[C@]1(C(F)(F)F)CCN[C@H]2NCCC[C@H]21: 0.237
- O/N=C/[C@]1(C(F)(F)F)CCN[C@H]2NCCC[C@@H]21: 0.197
- O/N=C/[C@]1(C(F)(F)F)CCN[C@@H]2NCCC[C@H]21: 0.084
- O/N=C/[C@]1(C(F)(F)F)CCN[C@@H]2NCCC[C@@H]21: 0.000

C9H10F3NO (±0.03 eV)

- C=C[C@H](C#N)C[C@H](C=C)OC(F)(F)F: 1.143
- CNc1cccc(OCC(F)(F)F)c1: 0.189
- CN(C)c1ccc(OC(F)(F)F)cc1: 0.181
- NCOCc1ccc(C(F)(F)F)cc1: 0.034
- Nc1ccc(COCC(F)(F)F)cc1: 0.000

C14H24OS (±0.03 eV)

- C1CCS[C@H]2[C@@H](CC1)CCC[C@H]1COC[C@H]12: 0.603
- C1CC[C@H]2OCS[C@@H]3CCCCC[C@@]23CC1: 0.529
- C1CCO[C@H]2[C@H](CC1)CCC[C@H]1CSC[C@@H]12: 0.408
- C1CC[C@]23CCCSCC[C@H]2CCO[C@@H]3C1: 0.183
- C1CO[C@H]2[C@H](C1)CC[C@H]1CCSCCC[C@@H]12: 0.000

C3H6N2O3 (±0.016 eV)

- CO[N@]1C[C@H]1[N+](=O)[O-]: 5.264
- CC[C@H](N=O)[N+](=O)[O-]: 4.504
- C[C@H](C[N+](=O)[O-])N=O: 4.361
- O=[N+]([O-])C/C=N/CO: 2.933
- N[C@H](O)/C=C/[N+](=O)[O-]: 2.813
- NC(=O)CC(=O)NO: 0.000

C2H4Br2O (±0.011 eV)

- BrCOCBr: 0.231
- OCC(Br)Br: 0.000